Geometry, calculated (gas phase, Å, at the energy minimum)

22
C7H12N2O
H 1.309 0.915 -2.212
C 1.394 0.518 1.124
H 1.888 -0.061 1.902
C 2.156 0.576 -0.195
N -1.973 -0.550 2.010
C -1.536 -1.471 -1.429
C -0.182 0.327 -0.756
O -0.303 -0.807 -1.595
N -2.747 -1.345 2.282
H -1.646 -1.895 -0.426
H -1.565 -2.279 -2.154
C 0.032 -0.081 0.738
C 1.084 1.078 -1.160
H -1.208 1.310 2.059
H 0.120 -1.170 0.742
C -1.062 0.311 1.683
H 1.251 1.532 1.507
H -2.374 -0.790 -1.608
H -1.083 0.942 -0.863
H 3.034 1.217 -0.157
H 0.932 2.148 -1.004
H 2.478 -0.426 -0.486

Structure: CO[C@@H]1CCC[C@H]1C=[N+]=[N-]

24
C7H15NO
C 1.292 -2.065 0.951
H -0.315 2.131 -1.829
H 2.302 -2.052 1.351
H -1.719 0.948 -0.269
C 0.141 1.279 -1.327
H 1.223 -0.225 -2.474
C 0.193 0.020 -2.221
H 0.032 -2.075 -1.543
C -0.646 0.868 -0.075
H -1.045 -1.135 0.723
H 0.606 -2.430 1.722
H -0.341 0.163 -3.159
C -0.320 1.692 1.155
C -0.443 -1.108 -1.387
N -1.046 1.185 2.321
H 1.149 1.573 -1.034
H -0.619 0.320 2.628
H 1.258 -2.754 0.104
O 0.974 -0.746 0.576
H -0.639 2.722 0.982
H -1.499 -1.223 -1.636
C -0.344 -0.621 0.056
H -0.961 1.831 3.093
H 0.765 1.703 1.294

Structure: CO[C@@H]1CCC[C@@H]1CN

21
C6H13NO
H -1.817 -1.348 -0.494
H -1.979 1.609 -0.111
H -0.077 1.678 1.253
C -1.283 -0.406 -0.628
H 2.015 -1.171 1.816
H 1.877 -0.760 -2.296
H 0.440 0.152 -2.804
H -1.419 -0.106 -1.665
O 1.013 0.402 -0.819
C 0.186 -0.617 -0.277
H 1.963 1.005 -2.495
H 2.036 0.391 1.378
H -0.298 -1.311 1.674
C 1.332 0.181 -2.173
C -0.682 0.791 1.440
H 0.568 -1.596 -0.590
C -1.789 0.657 0.379
C 0.204 -0.439 1.245
H -2.728 0.337 0.828
H -1.062 0.856 2.457
N 1.499 -0.304 1.883

Structure: CO[C@@H]1CCC[C@@H]1N

21
C6H11NO3
H 1.492 0.423 0.509
H -1.095 -2.324 0.801
H 0.460 -1.958 1.530
H 0.193 3.630 -0.124
C 0.529 -1.972 -0.656
H -0.081 -2.580 -1.317
C 0.369 2.684 0.379
H 0.033 -0.356 -2.029
C -0.194 -1.726 0.690
C 0.593 0.399 -0.124
O -2.218 -0.615 -0.797
H 1.356 2.704 0.851
H -0.565 0.175 1.752
C -0.510 -0.239 0.751
H 1.463 -2.505 -0.488
O 0.311 1.676 -0.613
N -1.838 0.077 0.136
H 1.763 -0.482 -1.718
C 0.778 -0.585 -1.268
O -2.443 1.034 0.593
H -0.398 2.540 1.141

Structure: CO[C@@H]1CCC[C@@H]1[N+](=O)[O-]

23
C7H14O2
O -1.187 0.478 0.722
H -0.487 -1.609 -1.432
H 1.446 0.185 2.673
C 1.426 -1.391 -0.461
H -3.669 2.289 -0.205
C -3.161 1.356 0.031
C 0.182 0.443 -1.318
H 0.812 -1.251 -2.570
H 0.089 -1.300 1.214
H 2.377 -1.240 2.209
C 1.900 -0.336 1.831
H -3.183 0.688 -0.831
C 0.865 -0.670 0.771
H 1.543 -2.461 -0.296
H 2.411 -0.982 -0.707
H -3.645 0.877 0.882
H -0.727 0.833 -1.772
C 0.138 0.568 0.206
H 0.574 1.503 0.562
H 1.020 1.029 -1.700
H 2.679 0.305 1.415
C 0.437 -1.043 -1.570
O -1.839 1.730 0.348

Structure: COO[C@@H]1CCC[C@H]1C